**Calculated electron affinities of radicals (gas phase, 298.15 K, from a machine-learned potential, ±2 kJ/mol)**

radical: anion | electron affinity (kJ/mol)
[C]#Cc1ncccc1O: [C-]#Cc1ncccc1O | 356
C#Cc1ncccc1[O]: C#Cc1ncccc1[O-] | 267
CSCC(F)[CH]C(C)=O: CSCC(F)[CH-]C(C)=O | 223
[CH2]C(=O)CC(F)CSC: [CH2-]C(=O)CC(F)CSC | 223
CN(C)C1CCC([S])C1: CN(C)C1CCC([S-])C1 | 209
CCC(C)C[S]: CCC(C)C[S-] | 198